Geometry, computed (gas phase, Å, at the energy minimum)

**CS(=O)(=O)COCOCC(F)F, C5H10F2O4S**

Rotational constants (GHz): 2.361, 0.297, 0.291

22
C5H10F2O4S
O -0.891 1.376 -0.585
C 0.964 -3.041 1.533
C 0.051 2.304 -1.073
H 1.059 1.886 -1.083
S -0.365 -1.952 1.934
H -0.204 -0.148 -1.803
H 1.174 -2.958 0.471
C 0.246 -0.352 1.402
H 0.611 -4.040 1.778
H -0.533 0.363 1.675
O -1.485 -2.300 1.109
H 1.830 -2.785 2.135
H 0.405 3.530 -2.827
F -0.291 1.737 -3.339
H -1.426 -0.546 -0.545
C -0.298 2.780 -2.463
F -1.540 3.312 -2.487
C -0.542 0.038 -0.787
O 0.550 -0.340 0.036
H 0.039 3.169 -0.411
H 1.150 -0.147 1.972
O -0.503 -1.886 3.359

**COCc1cncs1, C5H7NOS**

Rotational constants (GHz): 3.551, 1.222, 1.082

15
C5H7NOS
O -1.430 -0.403 1.316
C -1.238 -0.692 -0.052
H 1.546 2.909 -1.943
H 0.554 -0.038 1.827
C 0.958 -0.190 -1.297
C -0.216 0.180 -0.709
H -2.214 -0.564 -0.517
H 0.023 -1.729 1.967
H 1.304 -1.210 -1.371
S -0.375 1.889 -0.806
N 1.725 0.820 -1.823
H -0.927 -1.735 -0.185
H -0.557 -0.515 3.130
C 1.134 1.963 -1.629
C -0.284 -0.686 2.093

**O=Cc1nc([N+](=O)[O-])c[nH]1, C4H3N3O3**

Rotational constants (GHz): 4.532, 0.766, 0.655

13
C4H3N3O3
O -2.544 0.826 -1.995
N -0.846 -0.813 -0.459
H -1.580 -1.350 -0.891
C -0.690 0.534 -0.603
O 2.570 0.989 1.687
N 2.035 -0.084 1.491
N 0.351 0.985 0.066
C 0.864 -0.121 0.648
H 0.284 -2.281 0.639
O 2.397 -1.165 1.946
C 0.150 -1.257 0.348
H -1.383 2.405 -1.460
C -1.608 1.332 -1.417